Calculated bond strengths (isolated molecules, 298.15 K, machine-learned potential, ±0.019 eV)

O=C[SiH2]CC1CC1

{"bond": "C-Si", "radicals_formed": "[CH]=O + [SiH2]CC1CC1", "bond_dissociation_enthalpy_ev": 3.121}
{"bond": "C-Si", "radicals_formed": "O=C[SiH2] + [CH2]C1CC1", "bond_dissociation_enthalpy_ev": 3.560}
{"bond": "C-C", "radicals_formed": "[CH2][SiH2]C=O + [CH]1CC1", "bond_dissociation_enthalpy_ev": 4.165}
{"bond": "C-H", "radicals_formed": "O=[C][SiH2]CC1CC1 + [H]", "bond_dissociation_enthalpy_ev": 3.453}
{"bond": "Si-H", "radicals_formed": "O=C[SiH]CC1CC1 + [H]", "bond_dissociation_enthalpy_ev": 3.873}
{"bond": "C-H", "radicals_formed": "O=C[SiH2][CH]C1CC1 + [H]", "bond_dissociation_enthalpy_ev": 4.100}
{"bond": "C-H", "radicals_formed": "O=C[SiH2]C[C]1CC1 + [H]", "bond_dissociation_enthalpy_ev": 4.580}
{"bond": "C-H", "radicals_formed": "O=C[SiH2]CC1[CH]C1 + [H]", "bond_dissociation_enthalpy_ev": 4.706}

OB(O)C[SiH3]

{"bond": "B-O", "radicals_formed": "[OH] + O[B]C[SiH3]", "bond_dissociation_enthalpy_ev": 6.412}
{"bond": "C-B", "radicals_formed": "O[B]O + [CH2][SiH3]", "bond_dissociation_enthalpy_ev": 4.546}
{"bond": "C-Si", "radicals_formed": "[CH2]B(O)O + [SiH3]", "bond_dissociation_enthalpy_ev": 3.712}
{"bond": "O-H", "radicals_formed": "[O]B(O)C[SiH3] + [H]", "bond_dissociation_enthalpy_ev": 4.946}
{"bond": "C-H", "radicals_formed": "OB(O)[CH][SiH3] + [H]", "bond_dissociation_enthalpy_ev": 4.237}
{"bond": "Si-H", "radicals_formed": "OB(O)C[SiH2] + [H]", "bond_dissociation_enthalpy_ev": 3.989}

[SiH3]CC1CCC1

{"bond": "C-Si", "radicals_formed": "[SiH3] + [CH2]C1CCC1", "bond_dissociation_enthalpy_ev": 3.689}
{"bond": "C-C", "radicals_formed": "[CH2][SiH3] + [CH]1CCC1", "bond_dissociation_enthalpy_ev": 3.804}
{"bond": "Si-H", "radicals_formed": "[SiH2]CC1CCC1 + [H]", "bond_dissociation_enthalpy_ev": 4.005}
{"bond": "C-H", "radicals_formed": "[SiH3][CH]C1CCC1 + [H]", "bond_dissociation_enthalpy_ev": 4.205}
{"bond": "C-H", "radicals_formed": "[SiH3]C[C]1CCC1 + [H]", "bond_dissociation_enthalpy_ev": 4.187}
{"bond": "C-H", "radicals_formed": "[SiH3]CC1[CH]CC1 + [H]", "bond_dissociation_enthalpy_ev": 4.358}
{"bond": "C-H", "radicals_formed": "[SiH3]CC1C[CH]C1 + [H]", "bond_dissociation_enthalpy_ev": 4.345}

[SiH3]C[SiH2]S

{"bond": "C-Si", "radicals_formed": "[SiH3] + [CH2][SiH2]S", "bond_dissociation_enthalpy_ev": 3.820}
{"bond": "C-Si", "radicals_formed": "[CH2][SiH3] + [SiH2]S", "bond_dissociation_enthalpy_ev": 3.831}
{"bond": "S-Si", "radicals_formed": "[SiH2]C[SiH3] + [SH]", "bond_dissociation_enthalpy_ev": 3.921}
{"bond": "Si-H", "radicals_formed": "[SiH2]C[SiH2]S + [H]", "bond_dissociation_enthalpy_ev": 3.979}
{"bond": "C-H", "radicals_formed": "[SiH3][CH][SiH2]S + [H]", "bond_dissociation_enthalpy_ev": 4.294}
{"bond": "Si-H", "radicals_formed": "[SiH3]C[SiH]S + [H]", "bond_dissociation_enthalpy_ev": 3.933}
{"bond": "S-H", "radicals_formed": "[SiH3]C[SiH2][S] + [H]", "bond_dissociation_enthalpy_ev": 3.890}

[SiH3]Cc1ccco1

{"bond": "C-Si", "radicals_formed": "[SiH3] + [CH2]c1ccco1", "bond_dissociation_enthalpy_ev": 3.097}
{"bond": "C-C", "radicals_formed": "[CH2][SiH3] + [c]1ccco1", "bond_dissociation_enthalpy_ev": 4.771}
{"bond": "Si-H", "radicals_formed": "[SiH2]Cc1ccco1 + [H]", "bond_dissociation_enthalpy_ev": 4.004}
{"bond": "C-H", "radicals_formed": "[SiH3][CH]c1ccco1 + [H]", "bond_dissociation_enthalpy_ev": 3.612}
{"bond": "C-H", "radicals_formed": "[SiH3]Cc1[c]cco1 + [H]", "bond_dissociation_enthalpy_ev": 5.202}
{"bond": "C-H", "radicals_formed": "[SiH3]Cc1c[c]co1 + [H]", "bond_dissociation_enthalpy_ev": 5.192}
{"bond": "C-H", "radicals_formed": "[SiH3]Cc1cc[c]o1 + [H]", "bond_dissociation_enthalpy_ev": 5.198}

[SiH3]Cc1cccs1

{"bond": "C-Si", "radicals_formed": "[SiH3] + [CH2]c1cccs1", "bond_dissociation_enthalpy_ev": 3.114}
{"bond": "C-C", "radicals_formed": "[CH2][SiH3] + [c]1cccs1", "bond_dissociation_enthalpy_ev": 4.586}
{"bond": "Si-H", "radicals_formed": "[SiH2]Cc1cccs1 + [H]", "bond_dissociation_enthalpy_ev": 3.996}
{"bond": "C-H", "radicals_formed": "[SiH3][CH]c1cccs1 + [H]", "bond_dissociation_enthalpy_ev": 3.656}
{"bond": "C-H", "radicals_formed": "[SiH3]Cc1[c]ccs1 + [H]", "bond_dissociation_enthalpy_ev": 5.003}
{"bond": "C-H", "radicals_formed": "[SiH3]Cc1c[c]cs1 + [H]", "bond_dissociation_enthalpy_ev": 4.998}
{"bond": "C-H", "radicals_formed": "[SiH3]Cc1cc[c]s1 + [H]", "bond_dissociation_enthalpy_ev": 5.108}

CC(N)c1ccccc1

{"bond": "C-C", "radicals_formed": "[CH3] + N[CH]c1ccccc1", "bond_dissociation_enthalpy_ev": 3.106}
{"bond": "C-N", "radicals_formed": "C[CH]c1ccccc1 + [NH2]", "bond_dissociation_enthalpy_ev": 3.226}
{"bond": "C-C", "radicals_formed": "C[CH]N + [c]1ccccc1", "bond_dissociation_enthalpy_ev": 4.146}
{"bond": "C-H", "radicals_formed": "[CH2]C(N)c1ccccc1 + [H]", "bond_dissociation_enthalpy_ev": 4.435}
{"bond": "C-H", "radicals_formed": "C[C](N)c1ccccc1 + [H]", "bond_dissociation_enthalpy_ev": 3.507}
{"bond": "N-H", "radicals_formed": "CC([NH])c1ccccc1 + [H]", "bond_dissociation_enthalpy_ev": 4.381}
{"bond": "C-H", "radicals_formed": "CC(N)c1[c]cccc1 + [H]", "bond_dissociation_enthalpy_ev": 4.877}
{"bond": "C-H", "radicals_formed": "CC(N)c1c[c]ccc1 + [H]", "bond_dissociation_enthalpy_ev": 4.869}
{"bond": "C-H", "radicals_formed": "CC(N)c1cc[c]cc1 + [H]", "bond_dissociation_enthalpy_ev": 4.890}

CSCc1ccccc1

{"bond": "C-S", "radicals_formed": "[CH3] + [S]Cc1ccccc1", "bond_dissociation_enthalpy_ev": 3.254}
{"bond": "C-S", "radicals_formed": "C[S] + [CH2]c1ccccc1", "bond_dissociation_enthalpy_ev": 2.669}
{"bond": "C-C", "radicals_formed": "[CH2]SC + [c]1ccccc1", "bond_dissociation_enthalpy_ev": 4.152}
{"bond": "C-H", "radicals_formed": "[CH2]SCc1ccccc1 + [H]", "bond_dissociation_enthalpy_ev": 4.086}
{"bond": "C-H", "radicals_formed": "CS[CH]c1ccccc1 + [H]", "bond_dissociation_enthalpy_ev": 3.635}
{"bond": "C-H", "radicals_formed": "CSCc1[c]cccc1 + [H]", "bond_dissociation_enthalpy_ev": 4.909}
{"bond": "C-H", "radicals_formed": "CSCc1c[c]ccc1 + [H]", "bond_dissociation_enthalpy_ev": 4.882}
{"bond": "C-H", "radicals_formed": "CSCc1cc[c]cc1 + [H]", "bond_dissociation_enthalpy_ev": 4.897}